Bond lengths and angles, calculated (isolated molecules, atoms numbered as in the SMILES, hydrogens last)

C/C(=C/CO)c1ccc(F)cc1

| bond | length (Å) |
| --- | --- |
| C1-C2 | 1.503 |
| C2=C3 | 1.341 |
| C3-C4 | 1.496 |
| C4-O5 | 1.425 |
| C2-C6 | 1.484 |
| C6:C7 | 1.397 |
| C7:C8 | 1.391 |
| C8:C9 | 1.382 |
| C9-F10 | 1.343 |
| C9:C11 | 1.383 |
| C11:C12 | 1.389 |
| C12:C6 | 1.398 |

| angle | value (degrees) |
| --- | --- |
| C1-C2-C3 | 121.0 |
| C1-C2-C6 | 116.1 |
| C3-C2-C6 | 122.9 |
| C2-C3-C4 | 127.1 |
| C3-C4-O5 | 110.9 |
| C2-C6-C7 | 121.1 |
| C2-C6-C12 | 120.6 |
| C7-C6-C12 | 118.3 |
| C6-C7-C8 | 121.3 |
| C7-C8-C9 | 118.4 |
| C8-C9-F10 | 119.0 |
| C8-C9-C11 | 122.2 |
| F10-C9-C11 | 118.9 |
| C9-C11-C12 | 118.5 |

NN[C@@H]1CNC[C@@H](SCc2ncns2)[C@H]2CC[C@H](S(N)(=O)=O)N[C@H]21

| bond | length (Å) |
| --- | --- |
| N1-N2 | 1.434 |
| N2-C3 | 1.464 |
| C3-C4 | 1.527 |
| C4-N5 | 1.458 |
| N5-C6 | 1.447 |
| C6-C7 | 1.530 |
| C7-S8 | 1.825 |
| S8-C9 | 1.812 |
| C9-C10 | 1.490 |
| C10:N11 | 1.310 |
| N11:C12 | 1.367 |
| C12:N13 | 1.311 |
| N13:S14 | 1.652 |
| C7-C15 | 1.540 |
| C15-C16 | 1.537 |
| C16-C17 | 1.527 |
| C17-C18 | 1.522 |
| C18-S19 | 1.831 |
| S19-N20 | 1.650 |
| S19=O21 | 1.434 |
| S19=O22 | 1.436 |
| C18-N23 | 1.425 |
| N23-C24 | 1.463 |
| C24-C3 | 1.544 |
| S14:C10 | 1.717 |
| C24-C15 | 1.533 |

| angle | value (degrees) |
| --- | --- |
| N1-N2-C3 | 111.2 |
| N2-C3-C4 | 107.6 |
| N2-C3-C24 | 112.5 |
| C4-C3-C24 | 114.8 |
| C3-C4-N5 | 111.9 |
| C4-N5-C6 | 115.5 |
| N5-C6-C7 | 114.2 |
| C6-C7-S8 | 113.7 |
| C6-C7-C15 | 111.6 |
| S8-C7-C15 | 112.9 |
| C7-S8-C9 | 98.7 |
| S8-C9-C10 | 113.2 |
| C9-C10-N11 | 124.2 |
| C9-C10-S14 | 124.3 |